**Effects of one substituent (computed, gas phase, 298.15 K, ±0.02 eV)**

**Bond dissociation enthalpy**

substituent	molecule	product	bond dissociation enthalpy (eV)
4-methoxyphenyl	COc1ccc(CCOC(C)=O)cc1	COc1ccc([CH]COC(C)=O)cc1 + [H]	3.871
carbamoyl	CC(=O)OCCC(N)=O	CC(=O)OC[CH]C(N)=O + [H]	4.134
phenoxy	CC(=O)OCCOc1ccccc1	CC(=O)OC[CH]Oc1ccccc1 + [H]	4.137
cyclobutyl	CC(=O)OCCC1CCC1	CC(=O)OC[CH]C1CCC1 + [H]	4.286
benzyl	CC(=O)OCCCc1ccccc1	CC(=O)OC[CH]Cc1ccccc1 + [H]	4.306

substituent	molecule	product	bond dissociation enthalpy (eV)
methylthio	CSCCCC#N	CS[CH]CCC#N + [H]	4.020
methoxycarbonyl	COC(=O)CCCC#N	COC(=O)[CH]CCC#N + [H]	4.142
chloro	N#CCCCCl	N#CCC[CH]Cl + [H]	4.260
isopropyl	CC(C)CCCC#N	CC(C)[CH]CCC#N + [H]	4.329
cyanomethyl	N#CCCCCC#N	N#CC[CH]CCC#N + [H]	4.358

**Deprotonation enthalpy**

substituent	molecule	product	deprotonation enthalpy (eV)
acetyl	CC(=O)CNC(=O)C(N)C=O	CC(=O)CNC(=O)C([NH-])C=O	15.760
methylthio	CSCNC(=O)C(N)C=O	CSCNC(=O)C([NH-])C=O	15.905
phenyl	NC(C=O)C(=O)NCc1ccccc1	[NH-]C(C=O)C(=O)NCc1ccccc1	15.913
vinyl	C=CCNC(=O)C(N)C=O	C=CCNC(=O)C([NH-])C=O	16.074
H	CNC(=O)C(N)C=O	CNC(=O)C([NH-])C=O	16.166